Conformers (computed, gas phase, atoms numbered as in the SMILES, hydrogens last, machine-learned potential, ±0.4 kJ/mol):

**N#CC/C=C/C=N/B(O)O**

conformer: shape | energy above the lowest (kJ/mol)
1: C2-C3-C4-C5 125°; C4-C5-C6-N7 180°; C6-N7-B8-O9 -47°; N7-B8-O9-H16 -177°; N7-B8-O10-H17 1° | 0.0
2: C2-C3-C4-C5 127°; C4-C5-C6-N7 -179°; C6-N7-B8-O9 -34°; N7-B8-O9-H16 -178°; N7-B8-O10-H17 1° | 0.0
3: C2-C3-C4-C5 -126°; C4-C5-C6-N7 179°; C6-N7-B8-O9 175°; N7-B8-O9-H16 0°; N7-B8-O10-H17 -180° | 0.8
4: C2-C3-C4-C5 125°; C4-C5-C6-N7 -4°; C6-N7-B8-O9 -179°; N7-B8-O9-H16 0°; N7-B8-O10-H17 180° | 9.8

**N#CC/C=C\C=N\B(O)O**

1: C2-C3-C4-C5 52°; C4-C5-C6-N7 22°; C6-N7-B8-O9 -80°; N7-B8-O9-H16 -175°; N7-B8-O10-H17 0°; hydrogen bond O10-H···N1 2.18 Å | 0.0
2: C2-C3-C4-C5 50°; C4-C5-C6-N7 26°; C6-N7-B8-O9 95°; N7-B8-O9-H16 1°; N7-B8-O10-H17 3°; hydrogen bond O9-H···N1 2.20 Å | 8.1
3: C2-C3-C4-C5 180°; C4-C5-C6-N7 0°; C6-N7-B8-O9 4°; N7-B8-O9-H16 180°; N7-B8-O10-H17 0° | 9.5
4: C2-C3-C4-C5 -161°; C4-C5-C6-N7 -14°; C6-N7-B8-O9 78°; N7-B8-O9-H16 173°; N7-B8-O10-H17 -176° | 23.5

**N#CC/C=C/C=N\[C@@H]1CO1**

1: C2-C3-C4-C5 0°; C4-C5-C6-N7 177°; C6-N7-C8-C9 100° | 0.0
2: C2-C3-C4-C5 125°; C4-C5-C6-N7 178°; C6-N7-C8-C9 102° | 0.1
3: C2-C3-C4-C5 -126°; C4-C5-C6-N7 178°; C6-N7-C8-C9 95° | 0.2
4: C2-C3-C4-C5 125°; C4-C5-C6-N7 180°; C6-N7-C8-C9 -135° | 8.3
5: C2-C3-C4-C5 -127°; C4-C5-C6-N7 178°; C6-N7-C8-C9 -134° | 8.8